**Computed heats of reaction (isolated molecules, 298.15 K, ±0.02 to 0.05 eV)**

reaction: type | reaction enthalpy (eV) | ΔG (eV) | log10 K
- c1c[nH]c(C2CC2)n1 + ClCl (chlorine) -> ClC1(c2ncc[nH]2)CC1 + Cl (hydrogen chloride): chlorination of a saturated carbon | -1.277 | -1.239 | 21.0
- c1c[nH]c(C2CC2)n1 + O[N+](=O)[O-] (nitric acid) -> O=[N+]([O-])c1cnc(C2CC2)[nH]1 + O (water): nitration of the aromatic ring with nitric acid | -1.282 | -1.215 | 20.5
- c1c[nH]c(C2CC2)n1 + ClCl (chlorine) -> Clc1c[nH]c(C2CC2)n1 + Cl (hydrogen chloride): chlorination of the aromatic ring | -1.220 | -1.201 | 20.3
- c1c[nH]c(C2CC2)n1 + O[N+](=O)[O-] (nitric acid) -> O=[N+]([O-])c1c[nH]c(C2CC2)n1 + O (water): nitration of the aromatic ring with nitric acid | -1.265 | -1.208 | 20.4
- CC(C)(C)N=CC=CF + BrBr (bromine) -> CC(C)(C)N=CC(Br)C(F)Br: addition of bromine to the C=C bond | -1.020 | -0.510 | 8.6
- CC(C)(C)N=CC=CF + [H][H] (hydrogen) -> CC(C)(C)NCC=CF: hydrogenation of the C=N bond | -0.774 | -0.390 | 6.6
- CC(C)(C)N=CC=CF + Cl (hydrogen chloride) -> CC(C)(C)N=CCC(F)Cl: addition of hydrogen chloride to the C=C bond | -0.575 | -0.104 | 1.8
- CC(C)(C)N=CC=CF + Br (hydrogen bromide) -> CC(C)(C)N=CCC(F)Br: addition of hydrogen bromide to the C=C bond | -0.609 | -0.131 | 2.2
- CSC1CCc2cccc(SC3CCSCCC3F)c21 + OO (hydrogen peroxide) -> CSC1CCc2cccc(SC3CCS(=O)CCC3F)c21 + O (water): oxidation of the sulfur atom with hydrogen peroxide | -2.230 | -2.156 | 36.5
- CSC1CCc2cccc(SC3CCSCCC3F)c21 + ClCl (chlorine) -> CSC1CCc2c(Cl)ccc(SC3CCSCCC3F)c21 + Cl (hydrogen chloride): chlorination of the aromatic ring | -1.266 | -1.243 | 21.0
- CSC1CCc2cccc(SC3CCSCCC3F)c21 + O[N+](=O)[O-] (nitric acid) -> CSC1CCc2c([N+](=O)[O-])ccc(SC3CCSCCC3F)c21 + O (water): nitration of the aromatic ring with nitric acid | -1.301 | -1.225 | 20.7
- CSC1CCc2cccc(SC3CCSCCC3F)c21 + ClCl (chlorine) -> FC1CCSCCC1Sc1cccc2c1C(SCCl)CC2 + Cl (hydrogen chloride): chlorination of a saturated carbon | -1.182 | -1.132 | 19.1
- C=CC1CC(SC)C1C + C=CC=C (1,3-butadiene) -> CSC1CC(C2CC=CCC2)C1C: Diels-Alder reaction with 1,3-butadiene | -1.731 | -1.082 | 18.3
- C=CC1CC(SC)C1C + ClCl (chlorine) -> C=CC1C(C)C(SC)C1Cl + Cl (hydrogen chloride): chlorination of a saturated carbon | -1.408 | -1.392 | 23.5
- C=CC1CC(SC)C1C + O (water) -> CSC1CC(CCO)C1C: addition of water to the C=C bond | -0.342 | 0.137 | -2.3
- C=CC1CC(SC)C1C + [H][H] (hydrogen) -> C=CC(CC)CCSC: opening of the four-membered ring with hydrogen | -1.250 | -0.920 | 15.5
- NC(=O)C(Cl)(CCCO)C(F)(C#CBr)S(=O)(=O)c1onnc1O -> NC(=O)C(=CCCO)C(F)(C#CBr)S(=O)(=O)c1onnc1O + Cl (hydrogen chloride): loss of hydrogen chloride | 0.388 | -0.175 | 3.0
- NC(=O)C(Cl)(CCCO)C(F)(C#CBr)S(=O)(=O)c1onnc1O -> NC(=O)C(Cl)(CCC=O)C(F)(C#CBr)S(=O)(=O)c1onnc1O + [H][H] (hydrogen): loss of hydrogen from the alcohol | 0.798 | 0.408 | -6.9
- NC(=O)C(Cl)(CCCO)C(F)(C#CBr)S(=O)(=O)c1onnc1O + ClCl (chlorine) -> NC(=O)C(Cl)(CC(Cl)CO)C(F)(C#CBr)S(=O)(=O)c1onnc1O + Cl (hydrogen chloride): chlorination of a saturated carbon | -1.084 | -1.101 | 18.6
- NC(=O)C(Cl)(CCCO)C(F)(C#CBr)S(=O)(=O)c1onnc1O + O (water) -> NC(=O)C(O)(CCCO)C(F)(C#CBr)S(=O)(=O)c1onnc1O + Cl (hydrogen chloride): exchange of chlorine for hydroxyl | -0.126 | -0.154 | 2.6
- N#Cc1ncc(C2CC2)cn1 + ClCl (chlorine) -> N#Cc1ncc(C2CC2Cl)cn1 + Cl (hydrogen chloride): chlorination of a saturated carbon | -1.129 | -1.103 | 18.6
- N#Cc1ncc(C2CC2)cn1 + [H][H] (hydrogen) -> CC(C)c1cnc(C#N)nc1: opening of the three-membered ring with hydrogen | -1.590 | -1.251 | 21.1
- N#Cc1ncc(C2CC2)cn1 + O[N+](=O)[O-] (nitric acid) -> N#Cc1ncc(C2CC2)c([N+](=O)[O-])n1 + O (water): nitration of the aromatic ring with nitric acid | -1.000 | -0.954 | 16.1
- N#Cc1ncc(C2CC2)cn1 + [H][H] (hydrogen) -> CCCc1cnc(C#N)nc1: opening of the three-membered ring with hydrogen | -1.555 | -1.234 | 20.9